Relaxed molecules, calculated positions (bohr). Atoms in the order of the SMILES, hydrogens last

# NCc1cc(CCl)[nH]n1

atom x y z
N1 -3.497 4.101 0.645
C2 -1.532 3.809 -1.276
C3 -0.040 1.466 -0.782
C4 -0.935 -0.914 0.031
C5 1.184 -2.417 0.152
C6 1.475 -5.117 0.818
Cl7 3.657 -5.560 3.379
N8 3.146 -0.943 -0.569
N9 2.451 1.442 -1.107
H10 -4.570 5.633 0.258
H11 -2.693 4.407 2.353
H12 -0.205 5.388 -1.403
H13 -2.472 3.645 -3.103
H14 -2.850 -1.431 0.470
H15 2.214 -6.226 -0.744
H16 -0.326 -5.893 1.412
H17 4.989 -1.387 -0.532

Bonds of each atom but hydrogen, with their lengths:
N1: C2 2.763, H10 1.910, H11 1.912
C2: N1 2.763, C3 2.821, H12 2.066, H13 2.061
C3: C2 2.821, C4 2.670, N9 2.512
C4: C3 2.670, C5 2.601, H14 2.032
C5: C4 2.601, C6 2.796, N8 2.558
C6: C5 2.796, Cl7 3.394, H15 2.053, H16 2.049
Cl7: C6 3.394
N8: C5 2.558, N9 2.542, H17 1.896
N9: C3 2.512, N8 2.542

# CC(=O)O[C@H](CN)CO

atom x y z
C1 3.775 -2.778 -4.029
C2 1.557 -2.486 -2.292
O3 -0.252 -3.864 -2.211
O4 1.849 -0.449 -0.789
C5 -0.133 0.014 1.011
C6 -2.245 1.449 -0.311
N7 -4.320 1.911 1.470
C8 1.082 1.500 3.149
O9 -0.555 1.751 5.235
H10 3.478 -4.398 -5.246
H11 4.001 -1.071 -5.154
H12 5.488 -3.025 -2.922
H13 -0.834 -1.787 1.722
H14 -1.498 3.272 -0.916
H15 -2.824 0.398 -1.990
H16 -5.298 0.294 1.766
H17 -5.553 3.169 0.733
H18 2.754 0.489 3.794
H19 1.693 3.342 2.427
H20 -2.171 2.270 4.548

Bonds of each atom but hydrogen, with their lengths:
C1: C2 2.832, H10 2.048, H11 2.057, H12 2.054
C2: C1 2.832, O3 2.276, O4 2.548
O3: C2 2.276
O4: C2 2.548, C5 2.717
C5: O4 2.717, C6 2.875, C8 2.873, H13 2.059
C6: C5 2.875, N7 2.773, H14 2.061, H15 2.064
N7: C6 2.773, H16 1.913, H17 1.909
C8: C5 2.873, O9 2.663, H18 2.058, H19 2.071
O9: C8 2.663, H20 1.831

# CC(=O)C[C@H](N)C(=O)NC[Si](C)(C)C

atom x y z
C1 0.619 -0.453 7.113
C2 2.198 -0.765 4.782
O3 2.859 1.032 3.508
C4 2.910 -3.438 4.045
C5 2.962 -3.790 1.178
N6 5.008 -2.520 -0.167
C7 0.381 -2.997 0.132
O8 -1.539 -3.225 1.413
N9 0.418 -2.117 -2.240
C10 -1.851 -1.222 -3.512
Si11 -2.367 2.296 -3.118
C12 -5.225 3.169 -4.998
C13 0.481 3.975 -4.359
C14 -2.819 3.044 0.290
H15 -1.257 -1.207 6.697
H16 0.482 1.528 7.626
H17 1.398 -1.553 8.670
H18 1.577 -4.751 4.896
H19 4.781 -3.840 4.829
H20 3.124 -5.811 0.786
H21 6.655 -3.449 0.093
H22 5.205 -0.754 0.544
H23 2.149 -1.864 -2.993
H24 -1.727 -1.725 -5.508
H25 -3.448 -2.251 -2.716
H26 -5.620 5.187 -4.846
H27 -4.976 2.728 -6.996
H28 -6.892 2.156 -4.328
H29 0.291 6.015 -4.132
H30 0.782 3.590 -6.362
H31 2.176 3.398 -3.332
H32 -4.348 1.923 1.095
H33 -1.108 2.645 1.366
H34 -3.273 5.041 0.537

Bonds of each atom but hydrogen, with their lengths:
C1: C2 2.833, H15 2.064, H16 2.051, H17 2.059
C2: C1 2.833, O3 2.300, C4 2.863
O3: C2 2.300
C4: C2 2.863, C5 2.889, H18 2.055, H19 2.068
C5: C4 2.889, N6 2.758, C7 2.896, H20 2.065
N6: C5 2.758, H21 1.909, H22 1.914
C7: C5 2.896, O8 2.319, N9 2.530
O8: C7 2.319
N9: C7 2.530, C10 2.751, H23 1.905
C10: N9 2.751, Si11 3.577, H24 2.062, H25 2.060
Si11: C10 3.577, C12 3.531, C13 3.531, C14 3.518
C12: Si11 3.531, H26 2.062, H27 2.061, H28 2.063
C13: Si11 3.531, H29 2.061, H30 2.062, H31 2.064
C14: Si11 3.518, H32 2.060, H33 2.060, H34 2.063